Conformers, computed (isolated molecules, atoms numbered as in the SMILES, hydrogens last, ±0.004 eV)

NCc1cc(C=O)ccc1S

conformer,shape,ΔE (eV)
1,H12-N1-C2-C3 -179°; N1-C2-C3-C4 115°; C4-C5-C6-O7 -1°; C9-C10-S11-H20 -151°,0.000
2,H12-N1-C2-C3 55°; N1-C2-C3-C4 -102°; C4-C5-C6-O7 179°; C9-C10-S11-H20 3°,0.087
3,H12-N1-C2-C3 -171°; N1-C2-C3-C4 5°; C4-C5-C6-O7 -1°; C9-C10-S11-H20 2°,0.105
4,H12-N1-C2-C3 -61°; N1-C2-C3-C4 108°; C4-C5-C6-O7 0°; C9-C10-S11-H20 155°,0.119
5,H12-N1-C2-C3 -180°; N1-C2-C3-C4 -96°; C4-C5-C6-O7 -1°; C9-C10-S11-H20 5°,0.137

C/C(O)=C/C(=O)O

conformer,shape,ΔE (eV)
1,C1-C2-O3-H11 -180°; C2-C4-C5-O6 0°; C4-C5-O7-H13 180°; hydrogen bond O3-H···O6 1.72 Å,0.000
2,C1-C2-O3-H11 180°; C2-C4-C5-O6 0°; C4-C5-O7-H13 0°; hydrogen bond O3-H···O6 1.69 Å,0.194
3,C1-C2-O3-H11 -180°; C2-C4-C5-O6 180°; C4-C5-O7-H13 180°,0.205

C/C(O)=C\C(=O)O

conformer,shape,ΔE (eV)
1,C1-C2-O3-H11 -180°; C2-C4-C5-O6 0°; C4-C5-O7-H13 180°,0.000
2,C1-C2-O3-H11 0°; C2-C4-C5-O6 -1°; C4-C5-O7-H13 180°,0.022
3,C1-C2-O3-H11 -178°; C2-C4-C5-O6 -179°; C4-C5-O7-H13 180°,0.069
4,C1-C2-O3-H11 1°; C2-C4-C5-O6 180°; C4-C5-O7-H13 180°,0.119
5,C1-C2-O3-H11 1°; C2-C4-C5-O6 0°; C4-C5-O7-H13 0°,0.237

CC(=O)OC(C)OC(C)=O

conformer,shape,ΔE (eV)
1,C1-C2-O4-C5 -178°; C2-O4-C5-C6 -166°; O4-C5-O7-C8 -150°; C5-O7-C8-C9 173°,0.000
2,C1-C2-O4-C5 -179°; C2-O4-C5-C6 -86°; O4-C5-O7-C8 -156°; C5-O7-C8-C9 179°,0.074
3,C1-C2-O4-C5 -179°; C2-O4-C5-C6 61°; O4-C5-O7-C8 -79°; C5-O7-C8-C9 179°,0.135
4,C1-C2-O4-C5 178°; C2-O4-C5-C6 61°; O4-C5-O7-C8 -147°; C5-O7-C8-C9 177°,0.160
5,C1-C2-O4-C5 -179°; C2-O4-C5-C6 60°; O4-C5-O7-C8 -148°; C5-O7-C8-C9 178°,0.160

COP(=O)(C[C@@H](O)CC#N)OC

conformer,shape,ΔE (eV)
1,C1-O2-P3-O4 -35°; O2-P3-C5-C6 -166°; P3-C5-C6-O7 64°; C5-C6-O7-H19 -53°; C5-C6-C8-C9 62°; hydrogen bond O7-H···O4 1.93 Å,0.000
2,C1-O2-P3-O4 176°; O2-P3-C5-C6 -164°; P3-C5-C6-O7 65°; C5-C6-O7-H19 -52°; C5-C6-C8-C9 61°; hydrogen bond O7-H···O4 1.94 Å,0.067
3,C1-O2-P3-O4 37°; O2-P3-C5-C6 159°; P3-C5-C6-O7 -64°; C5-C6-O7-H19 55°; C5-C6-C8-C9 170°; hydrogen bond O7-H···O4 1.99 Å,0.096
4,C1-O2-P3-O4 55°; O2-P3-C5-C6 -167°; P3-C5-C6-O7 66°; C5-C6-O7-H19 -54°; C5-C6-C8-C9 175°; hydrogen bond O7-H···O4 1.96 Å,0.102
5,C1-O2-P3-O4 47°; O2-P3-C5-C6 54°; P3-C5-C6-O7 66°; C5-C6-O7-H19 -54°; C5-C6-C8-C9 62°,0.125

C=CC(C=C)S/C=C\S

conformer,shape,ΔE (eV)
1,C1-C2-C3-C4 125°; C2-C3-C4-C5 -4°; C2-C3-S6-C7 67°; C3-S6-C7-C8 147°; C7-C8-S9-H19 -7°,0.000
2,C1-C2-C3-C4 127°; C2-C3-C4-C5 -128°; C2-C3-S6-C7 179°; C3-S6-C7-C8 -142°; C7-C8-S9-H19 7°,0.000
3,C1-C2-C3-C4 -3°; C2-C3-C4-C5 115°; C2-C3-S6-C7 61°; C3-S6-C7-C8 134°; C7-C8-S9-H19 -6°,0.005
4,C1-C2-C3-C4 126°; C2-C3-C4-C5 -18°; C2-C3-S6-C7 69°; C3-S6-C7-C8 -141°; C7-C8-S9-H19 4°,0.006
5,C1-C2-C3-C4 117°; C2-C3-C4-C5 -18°; C2-C3-S6-C7 -72°; C3-S6-C7-C8 -176°; C7-C8-S9-H19 2°,0.057